Electron affinities of radicals (calculated, gas phase, 298.15 K, ±0.6 kcal/mol)

radical: anion, electron affinity (kcal/mol)
CO[C]1CC(=O)NC1=O: CO[C-]1CC(=O)NC1=O, 38.4
COC1[CH]C(=O)NC1=O: COC1[CH-]C(=O)NC1=O, 57.2
[CH2]S(=O)(=O)c1nc2ccc(C(=O)O)cc2[nH]1: [CH2-]S(=O)(=O)c1nc2ccc(C(=O)O)cc2[nH]1, 69.5
CS(=O)(=O)c1nc2ccc(C([O])=O)cc2[nH]1: CS(=O)(=O)c1nc2ccc(C(=O)[O-])cc2[nH]1, 90.4
CS(=O)(=O)C1=Nc2ccc(C(=O)O)cc2[N]1: CS(=O)(=O)c1nc2ccc(C(=O)O)cc2[n-]1, 97.1